## Effects of one substituent, calculated (gas phase, 298.15 K, from a machine-learned potential, ±2 kJ/mol)

### Bond dissociation enthalpy

substituent      molecule                          product                                   bond dissociation enthalpy (kJ/mol)
methylthio       CSN1CC(OC(C)=O)CC1=O              CSN1C[C](OC(C)=O)CC1=O + [H]              414.8
hydroxy          CC(=O)OC1CC(=O)N(O)C1             CC(=O)O[C]1CC(=O)N(O)C1 + [H]             415.0
bromo            CC(=O)OC1CC(=O)N(Br)C1            CC(=O)O[C]1CC(=O)N(Br)C1 + [H]            415.0
amino            CC(=O)OC1CC(=O)N(N)C1             CC(=O)O[C]1CC(=O)N(N)C1 + [H]             415.2
chloro           CC(=O)OC1CC(=O)N(Cl)C1            CC(=O)O[C]1CC(=O)N(Cl)C1 + [H]            415.2
tert-butyl       CC(=O)OC1CC(=O)N(C(C)(C)C)C1      CC(=O)O[C]1CC(=O)N(C(C)(C)C)C1 + [H]      415.6
ethynyl          C#CN1CC(OC(C)=O)CC1=O             C#CN1C[C](OC(C)=O)CC1=O + [H]             415.8
phenyl           CC(=O)OC1CC(=O)N(c2ccccc2)C1      CC(=O)O[C]1CC(=O)N(c2ccccc2)C1 + [H]      416.2
benzyl           CC(=O)OC1CC(=O)N(Cc2ccccc2)C1     CC(=O)O[C]1CC(=O)N(Cc2ccccc2)C1 + [H]     417.1
hydroxymethyl    CC(=O)OC1CC(=O)N(CO)C1            CC(=O)O[C]1CC(=O)N(CO)C1 + [H]            417.1
methoxycarbonyl  COC(=O)N1CC(OC(C)=O)CC1=O         COC(=O)N1C[C](OC(C)=O)CC1=O + [H]         417.1
nitro            CC(=O)OC1CC(=O)N([N+](=O)[O-])C1  CC(=O)O[C]1CC(=O)N([N+](=O)[O-])C1 + [H]  417.7

### Deprotonation enthalpy

substituent      molecule            product                 deprotonation enthalpy (kJ/mol)
carboxy          COC(=O)CSCC(=O)O    COC(=O)[CH-]SCC(=O)O    1419.1
acetamido        COC(=O)CSCNC(C)=O   COC(=O)[CH-]SCNC(C)=O   1444.5
cyano            COC(=O)CSCC#N       COC(=O)[CH-]SCC#N       1456.1
hydroxymethyl    COC(=O)CSCCO        COC(=O)[CH-]SCCO        1461.1
trifluoromethyl  COC(=O)CSCC(F)(F)F  COC(=O)[CH-]SCC(F)(F)F  1468.9
acetyl           COC(=O)CSCC(C)=O    COC(=O)[CH-]SCC(C)=O    1469.6
amino            COC(=O)CSCN         COC(=O)[CH-]SCN         1486.9
ethynyl          C#CCSCC(=O)OC       C#CCS[CH-]C(=O)OC       1486.9
dimethylamino    COC(=O)CSCN(C)C     COC(=O)[CH-]SCN(C)C     1493.3
isopropyl        COC(=O)CSCC(C)C     COC(=O)[CH-]SCC(C)C     1498.6
cyclopropyl      COC(=O)CSCC1CC1     COC(=O)[CH-]SCC1CC1     1500.6
vinyl            C=CCSCC(=O)OC       C=CCS[CH-]C(=O)OC       1504.0

### Oxidation of the sulfur atom with hydrogen peroxide with OO

substituent      molecule           product                    reaction enthalpy (kJ/mol)
carbamoyl        NCCSCC(N)=O        NCCS(=O)CC(N)=O + O        -224.5
amino            NCCSCN             NCCS(=O)CN + O             -223.9
2-oxopropyl      CC(=O)CCSCCN       CC(=O)CCS(=O)CCN + O       -221.0
H                CSCCN              CS(=O)CCN + O              -220.4
aminomethyl      NCCSCCN            NCCS(=O)CCN + O            -220.3
mercapto         NCCSCS             NCCS(=O)CS + O             -220.3
cyclopropyl      NCCSCC1CC1         NCCS(=O)CC1CC1 + O         -220.2
carboxy          NCCSCC(=O)O        NCCS(=O)CC(=O)O + O        -219.1
benzyl           NCCSCCc1ccccc1     NCCS(=O)CCc1ccccc1 + O     -217.5
methoxycarbonyl  COC(=O)CSCCN       COC(=O)CS(=O)CCN + O       -214.9
hydroxy          NCCSCO             NCCS(=O)CO + O             -203.4
nitro            NCCSC[N+](=O)[O-]  NCCS(=O)C[N+](=O)[O-] + O  -198.4